Computed electron affinities of radicals (gas phase, 298.15 K, from a machine-learned potential, ±0.02 eV)

radical	anion	electron affinity (eV)
CSC[N]S(=O)(=O)c1cccc(C=O)c1	CSC[N-]S(=O)(=O)c1cccc(C=O)c1	3.622
OCCO[N]c1ccsc1	OCCO[N-]c1ccsc1	1.614